Computed bond lengths and angles of O=C(N[C@@H]1CO[C@H]2NCC[C@@H]2SC1)[C@@H]1CCCCN[C@H]1O (gas phase, atoms numbered as in the SMILES, hydrogens last):

bond	length (Å)
O1=C2	1.231
C2-N3	1.347
N3-C4	1.449
C4-C5	1.543
C5-O6	1.418
O6-C7	1.406
C7-N8	1.457
N8-C9	1.474
C9-C10	1.533
C10-C11	1.518
C11-S12	1.796
S12-C13	1.816
C2-C14	1.519
C14-C15	1.529
C15-C16	1.531
C16-C17	1.524
C17-C18	1.522
C18-N19	1.463
N19-C20	1.428
C20-O21	1.420
C13-C4	1.534
C20-C14	1.546
C11-C7	1.526
N3-H22	1.007
C4-H23	1.091
C5-H24	1.093
C5-H25	1.088
C7-H26	1.096
N8-H27	1.009
C9-H28	1.088
C9-H29	1.093
C10-H30	1.091
C10-H31	1.087
C11-H32	1.093
C13-H33	1.089
C13-H34	1.089
C14-H35	1.093
C15-H36	1.093
C15-H37	1.093
C16-H38	1.094
C16-H39	1.091
C17-H40	1.092
C17-H41	1.093
C18-H42	1.095
C18-H43	1.089
N19-H44	1.010
C20-H45	1.097
O21-H46	0.969

angle	value (degrees)
O1-C2-N3	121.6
O1-C2-C14	120.4
N3-C2-C14	117.9
C2-N3-C4	121.3
N3-C4-C5	112.9
N3-C4-C13	109.6
C5-C4-C13	114.4
C4-C5-O6	116.3
C5-O6-C7	114.9
O6-C7-N8	110.3
O6-C7-C11	111.1
N8-C7-C11	104.8
C7-N8-C9	109.1
N8-C9-C10	104.6